Calculated positions (bohr), molecules relaxed and distorted. Atoms in the order of the SMILES, hydrogens last

# C#CCOC(=S)CC=C

Relaxed:
atom x y z
C1 3.079 0.157 -7.113
C2 2.915 -0.671 -5.000
C3 2.798 -1.719 -2.460
O4 0.449 -0.946 -1.349
C5 -0.036 -1.745 0.994
S6 1.790 -3.559 2.677
C7 -2.511 -0.654 1.875
C8 -2.246 2.126 2.402
C9 -2.556 3.130 4.687
H10 3.220 0.889 -8.974
H11 4.352 -1.039 -1.292
H12 2.887 -3.775 -2.491
H13 -3.106 -1.651 3.568
H14 -3.900 -0.953 0.377
H15 -1.754 3.313 0.810
H16 -3.033 1.967 6.299
H17 -2.343 5.135 4.998

0.2575 hartree higher:
atom x y z
C1 3.009 0.664 -7.178
C2 3.000 -0.948 -5.301
C3 2.716 -1.877 -2.269
O4 0.521 -0.828 -1.072
C5 -0.032 -2.042 1.080
S6 1.972 -3.521 2.664
C7 -2.346 -0.776 2.075
C8 -2.244 2.519 2.676
C9 -2.506 3.086 4.684
H10 3.445 0.907 -8.938
H11 4.926 -1.351 -1.359
H12 2.891 -3.558 -2.286
H13 -3.166 -1.864 3.648
H14 -4.063 -0.761 0.629
H15 -2.015 3.370 0.703
H16 -3.263 2.252 6.223
H17 -2.155 5.201 4.996

# [N-]=[N+]=NCC(=O)CC=O

0.1231 hartree higher:
atom x y z
N1 4.472 -0.514 4.088
N2 2.329 -0.116 3.579
N3 0.233 0.850 2.812
C4 -0.172 2.775 0.877
C5 -1.577 1.391 -1.306
O6 -2.343 2.692 -2.799
C7 -2.238 -1.199 -1.560
C8 0.333 -2.879 -1.665
O9 2.496 -1.859 -2.018
H10 -1.015 4.181 1.447
H11 1.982 3.251 0.235
H12 -3.107 -1.864 -3.291
H13 -2.996 -2.068 0.370
H14 0.481 -4.876 -1.778

Relaxed:
atom x y z
N1 4.320 -0.319 4.386
N2 2.423 0.311 3.621
N3 0.245 0.856 2.986
C4 0.069 2.558 0.803
C5 -1.492 1.432 -1.328
O6 -2.356 2.796 -2.940
C7 -1.885 -1.396 -1.379
C8 0.553 -2.850 -1.585
O9 2.620 -1.887 -1.625
H10 -0.839 4.313 1.376
H11 1.926 2.995 0.020
H12 -3.094 -1.874 -2.976
H13 -2.828 -2.016 0.350
H14 0.343 -4.919 -1.712

# CC(=O)/C=C/OCC(C)(C)C

Relaxed:
atom x y z
C1 5.229 -2.735 6.258
C2 3.499 -4.229 4.544
O3 3.356 -6.519 4.738
C4 1.984 -2.904 2.634
C5 2.060 -0.381 2.352
O6 0.774 1.028 0.692
C7 -0.884 -0.286 -0.981
C8 -2.194 1.610 -2.694
C9 -3.931 0.108 -4.442
C10 -3.754 3.453 -1.117
C11 -0.241 3.045 -4.258
H12 6.628 -1.698 5.160
H13 6.179 -4.042 7.519
H14 4.157 -1.370 7.368
H15 0.804 -4.100 1.478
H16 3.250 0.797 3.524
H17 -2.274 -1.332 0.137
H18 0.217 -1.633 -2.096
H19 -5.345 -0.939 -3.365
H20 -2.859 -1.235 -5.581
H21 -4.923 1.380 -5.723
H22 -4.752 4.772 -2.346
H23 -5.155 2.448 0.015
H24 -2.554 4.536 0.155
H25 -1.182 4.362 -5.531
H26 1.033 4.113 -3.046
H27 0.884 1.749 -5.399

0.4180 hartree higher:
atom x y z
C1 5.443 -2.691 6.522
C2 3.225 -4.178 4.723
O3 3.536 -6.430 4.793
C4 2.205 -2.606 2.799
C5 2.343 -0.479 2.221
O6 0.793 1.005 0.352
C7 -1.370 -0.383 -0.774
C8 -2.183 1.722 -2.519
C9 -3.928 -0.105 -4.105
C10 -3.805 3.299 -1.293
C11 -0.303 2.844 -4.356
H12 6.429 -1.575 5.181
H13 6.267 -3.877 7.931
H14 4.152 -1.638 7.556
H15 0.694 -4.061 1.152
H16 3.001 0.807 3.783
H17 -2.274 -1.334 0.052
H18 0.070 -1.485 -2.285
H19 -5.354 -0.959 -3.150
H20 -3.015 -1.209 -5.994
H21 -4.399 1.509 -5.736
H22 -4.528 5.237 -2.137
H23 -5.194 2.535 -0.067
H24 -2.458 4.557 0.276
H25 -1.203 4.289 -5.539
H26 0.913 3.946 -2.775
H27 0.718 1.612 -5.228

# CC(C)/C=C/C=C/C=C/N(C)C

0.0218 hartree higher:
atom x y z
C1 -0.477 6.284 7.454
C2 1.521 4.472 6.395
C3 2.864 3.331 8.562
C4 0.296 2.479 4.726
C5 0.915 1.941 2.357
C6 -0.148 -0.018 0.842
C7 0.451 -0.430 -1.557
C8 -0.638 -2.419 -3.157
C9 0.266 -2.812 -5.480
N10 -0.596 -4.644 -7.223
C11 -2.758 -6.127 -6.395
C12 -0.522 -4.034 -9.778
H13 0.285 7.760 8.569
H14 -1.607 7.125 5.826
H15 -1.931 5.301 8.558
H16 2.799 5.413 5.212
H17 3.709 4.712 9.796
H18 1.691 2.182 9.727
H19 4.419 2.020 7.923
H20 -1.115 1.300 5.683
H21 2.415 3.091 1.462
H22 -1.636 -1.079 1.707
H23 1.931 0.679 -2.412
H24 -2.214 -3.506 -2.357
H25 1.625 -1.603 -6.246
H26 -2.354 -7.047 -4.587
H27 -4.529 -4.973 -6.286
H28 -3.092 -7.719 -7.880
H29 -2.177 -2.838 -10.364
H30 1.154 -3.124 -10.301
H31 -0.631 -5.732 -10.933

Relaxed:
atom x y z
C1 -0.537 6.270 7.387
C2 1.477 4.447 6.405
C3 2.913 3.262 8.612
C4 0.302 2.443 4.787
C5 0.931 1.966 2.379
C6 -0.208 0.013 0.838
C7 0.480 -0.466 -1.569
C8 -0.634 -2.387 -3.150
C9 0.181 -2.799 -5.532
N10 -0.602 -4.672 -7.168
C11 -2.769 -6.149 -6.418
C12 -0.539 -4.034 -9.829
H13 0.310 7.735 8.563
H14 -1.540 7.175 5.836
H15 -1.918 5.255 8.536
H16 2.816 5.506 5.242
H17 3.764 4.717 9.799
H18 1.632 2.153 9.788
H19 4.402 2.011 7.939
H20 -1.159 1.300 5.675
H21 2.394 3.105 1.492
H22 -1.689 -1.116 1.698
H23 1.975 0.672 -2.400
H24 -2.143 -3.515 -2.352
H25 1.668 -1.613 -6.294
H26 -2.427 -7.018 -4.587
H27 -4.492 -5.002 -6.288
H28 -3.071 -7.640 -7.800
H29 -2.123 -2.818 -10.386
H30 1.215 -3.050 -10.255
H31 -0.609 -5.755 -10.951